Calculated positions (Å), relaxed molecules. Atoms in no particular order

{"atoms": ["C", "H", "C", "C", "C", "H", "H", "C", "H", "C", "H", "C", "H", "C", "H", "H", "Si", "H", "H", "H", "H"],
 "positions": [[1.055, 0.545, 0.077], [-4.0, -1.842, -0.933], [1.44, -1.913, -0.566], [1.581, 1.666, 0.592], [0.384, -1.916, 0.503], [-4.069, -0.758, 0.457], [2.215, -2.662, -0.512], [-2.124, -1.336, -0.112], [2.159, 4.133, -0.491], [-0.981, -1.608, 0.167], [0.278, 0.612, -0.68], [-3.507, -1.005, -0.442], [-0.002, 3.192, -0.988], [1.443, -0.817, 0.467], [2.348, 1.56, 1.355], [0.508, -2.641, 1.296], [1.032, 3.348, 0.055], [2.196, -0.883, 1.24], [1.12, -1.644, -1.562], [-3.547, -0.147, -1.112], [0.468, 4.114, 1.187]]}

Bonds of each atom but hydrogen, with their lengths:
C1: C4 1.341, H11 1.087, C14 1.469
C3: C5 1.503, H7 1.079, C14 1.506, H19 1.080
C4: C1 1.341, H15 1.087, Si17 1.849
C5: C3 1.503, C10 1.439, C14 1.527, H16 1.082
C8: C10 1.208, C12 1.460
C10: C5 1.439, C8 1.208
C12: H2 1.088, H6 1.089, C8 1.460, H20 1.089
C14: C1 1.469, C3 1.506, C5 1.527, H18 1.081
Si17: C4 1.849, H9 1.478, H13 1.477, H21 1.479

Double bond: C1=C4
Triple bond: C8#C10

C1=C4 E: C14 and Si17 on opposite sides

SMILES: CC#C[C@H]1C[C@H]1/C=C/[SiH3]

Atoms in the order of the SMILES: C12, C8, C10, C5, C3, C14, C1, C4, Si17

---

{"atoms": ["H", "C", "B", "H", "H", "O", "H", "H", "Cl", "H", "C", "N", "O", "H", "C", "H", "H"],
 "positions": [[-0.71, 1.074, -1.598], [0.818, 0.899, 0.697], [-1.148, -0.791, 0.433], [1.516, 1.815, -1.122], [0.0, -0.326, 2.254], [-2.152, 0.139, 0.506], [1.968, 0.123, -0.936], [0.074, 1.681, 0.868], [1.405, -1.747, 1.049], [-0.664, -2.609, 0.013], [1.16, 0.837, -0.783], [-0.008, 0.351, -1.515], [-1.437, -2.041, -0.019], [0.238, 0.052, -2.448], [0.202, -0.402, 1.185], [-2.966, -0.208, 0.136], [1.705, 1.153, 1.278]]}

Bonds of each atom but hydrogen, with their lengths:
C2: H8 1.093, C11 1.520, C15 1.520, H17 1.090
B3: O6 1.370, O13 1.360, C15 1.594
O6: B3 1.370, H16 0.959
Cl9: C15 1.810
C11: C2 1.520, H4 1.095, H7 1.089, N12 1.462
N12: H1 1.011, C11 1.462, H14 1.010
O13: B3 1.360, H10 0.960
C15: C2 1.520, B3 1.594, H5 1.091, Cl9 1.810

C15 [C@H]: H5, Cl9, B3 anticlockwise seen from C2

SMILES: NCC[C@H](Cl)B(O)O

Atoms in the order of the SMILES: N12, C11, C2, C15, Cl9, B3, O6, O13